# Electron affinities of radicals, computed (isolated molecules, 298.15 K, ±2 kJ/mol)

radical,anion,electron affinity (kJ/mol)
[CH2]C(=O)Oc1ccccc1-c1ccccc1,[CH2-]C(=O)Oc1ccccc1-c1ccccc1,200
[S]COc1cccc(-c2ccccc2)c1,[S-]COc1cccc(-c2ccccc2)c1,254
CN=C([CH]C=O)CC(C)=O,CN=C([CH-]C=O)CC(C)=O,257
CN=C([CH]C(C)=O)CC=O,CN=C([CH-]C(C)=O)CC=O,265
[CH2]C(=O)CC(CC=O)=NC,[CH2-]C(=O)CC(CC=O)=NC,237
[NH]CC(N)CS,[NH-]CC(N)CS,119
NCC(N)C[S],NCC(N)C[S-],222
COCC(O)COP([O])(=O)O,COCC(O)COP(=O)([O-])O,457